# Reaction enthalpies from bond strengths (computed, isolated molecules, 298.15 K, bond dissociation enthalpies in kJ/mol, ±2 kJ/mol)

CC(=O)c1nn[nH]c1C + CCl (chloromethane) -> C (methane) + Cc1[nH]nnc1C(=O)CCl; broken H-C in CC(=O)c1nn[nH]c1C 401, C-Cl in CCl (chloromethane) 350; formed H-C in C (methane) 438, C-Cl in Cc1[nH]nnc1C(=O)CCl 313; ΔH 751 - 751 = 0 kJ/mol

CC(=O)c1nsnc1Br + N (ammonia) -> CN (methylamine) + O=Cc1nsnc1Br; broken C-C in CC(=O)c1nsnc1Br 368, N-H in N (ammonia) 449; formed C-N in CN (methylamine) 352, C-H in O=Cc1nsnc1Br 386; ΔH 817 - 738 = 79 kJ/mol